# Geometry and vibrations, computed (isolated molecules, Å, at the energy minimum)

## C=NC(=O)CSC, C4H7NOS

14
C=NC(=O)CSC
C -2.1947 1.0409 -0.4710
N -1.2737 1.6354 0.1659
C -0.2609 0.8776 0.7744
O -0.4180 0.2967 1.8229
C 1.0439 0.8771 0.0221
S 0.9978 -0.4531 -1.2043
C 1.0570 -1.8751 -0.0993
H -2.9829 1.6314 -0.9238
H -2.2306 -0.0416 -0.5843
H 1.8694 0.7217 0.7126
H 1.1786 1.8026 -0.5321
H 1.9930 -1.8876 0.4540
H 0.2206 -1.8688 0.5949
H 1.0003 -2.7572 -0.7322

Frequencies (harmonic, cm-1): 56, 79, 105, 156, 184, 265, 305, 390, 506, 655, 730, 772, 809, 835, 906, 986, 1016, 1072, 1123, 1222, 1237, 1275, 1365, 1454, 1473, 1492, 1513, 1708, 1763, 3050, 3070, 3081, 3143, 3153, 3154, 3184
Zero-point energy: 282.9 kJ/mol
Entropy at 298.15 K (vibrations below 60 cm^-1 counted as 60): 383.0 J/(mol K)
Rotational constants (GHz): 3.417, 1.580, 1.393

## C=NC(=O)C[N+](=O)[O-], C3H4N2O3

12
C=NC(=O)C[N+](=O)[O-]
C 0.9535 0.5019 -1.7812
N -0.1395 0.6909 -1.1645
C -0.7643 -0.4014 -0.5519
O -1.2673 -1.3166 -1.1507
C -0.9166 -0.2581 0.9514
N 0.3789 0.1229 1.5836
O 0.3615 0.9685 2.4585
O 1.3693 -0.4732 1.1838
H 1.4490 -0.4664 -1.8136
H 1.4145 1.3390 -2.2912
H -1.6392 0.5107 1.2048
H -1.1997 -1.2182 1.3710

Frequencies (harmonic, cm-1): 34, 54, 79, 176, 275, 364, 424, 504, 603, 641, 732, 832, 838, 954, 1008, 1090, 1198, 1223, 1264, 1333, 1408, 1459, 1511, 1618, 1708, 1781, 3081, 3114, 3188, 3199
Zero-point energy: 213.5 kJ/mol
Entropy at 298.15 K (vibrations below 60 cm^-1 counted as 60): 374.9 J/(mol K)
Rotational constants (GHz): 3.542, 1.637, 1.361